Bond dissociation enthalpies, calculated (gas phase, 298.15 K, from a machine-learned potential, ±1.9 kJ/mol):

C=CC(C)(N)C#N:

| bond | radicals formed | bond dissociation enthalpy (kJ/mol) |
| --- | --- | --- |
| C-C | vinyl radical, [CH]=C + C[C](N)C#N | 348 |
| C-C | C=C[C](N)C#N + methyl radical, [CH3] | 268 |
| C-N | C=C[C](C)C#N + amino radical, [NH2] | 275 |
| C-C | C=C[C](C)N + [C]#N | 400 |
| C-H | [CH]=CC(C)(N)C#N + hydrogen atom, [H] | 468 |
| C-H | C=[C]C(C)(N)C#N + hydrogen atom, [H] | 460 |
| C-H | [CH2]C(N)(C#N)C=C + hydrogen atom, [H] | 433 |
| N-H | C=CC(C)([NH])C#N + hydrogen atom, [H] | 429 |

C=CCC(C)(N)C#N:

| bond | radicals formed | bond dissociation enthalpy (kJ/mol) |
| --- | --- | --- |
| C-C | vinyl radical, [CH]=C + [CH2]C(C)(N)C#N | 432 |
| C-C | allyl radical, [CH2]C=C + C[C](N)C#N | 254 |
| C-C | C=CC[C](N)C#N + methyl radical, [CH3] | 321 |
| C-N | C=CC[C](C)C#N + amino radical, [NH2] | 330 |
| C-C | C=CC[C](C)N + [C]#N | 469 |
| C-H | [CH]=CCC(C)(N)C#N + hydrogen atom, [H] | 466 |
| C-H | C=[C]CC(C)(N)C#N + hydrogen atom, [H] | 456 |
| C-H | C=C[CH]C(C)(N)C#N + hydrogen atom, [H] | 374 |
| C-H | [CH2]C(N)(C#N)CC=C + hydrogen atom, [H] | 433 |
| N-H | C=CCC(C)([NH])C#N + hydrogen atom, [H] | 435 |